Bond dissociation enthalpy by substituent, calculated (isolated molecules, 298.15 K, ±0.6 kcal/mol)

substituent: molecule; product; bond dissociation enthalpy (kcal/mol)
acetyl: CC(=O)Nc1ccc2ccc(C(C)=O)nc2c1; CC(=O)Nc1[c]cc2ccc(C(C)=O)nc2c1 + [H]; 113.3
acetamido: CC(=O)Nc1ccc2ccc(NC(C)=O)nc2c1; CC(=O)Nc1[c]cc2ccc(NC(C)=O)nc2c1 + [H]; 113.3
ethynyl: C#Cc1ccc2ccc(NC(C)=O)cc2n1; C#Cc1ccc2c[c]c(NC(C)=O)cc2n1 + [H]; 113.3
H: CC(=O)Nc1ccc2cccnc2c1; CC(=O)Nc1[c]cc2cccnc2c1 + [H]; 113.3
hydroxymethyl: CC(=O)Nc1ccc2ccc(CO)nc2c1; CC(=O)Nc1[c]cc2ccc(CO)nc2c1 + [H]; 113.4
isopropyl: CC(=O)Nc1ccc2ccc(C(C)C)nc2c1; CC(=O)Nc1[c]cc2ccc(C(C)C)nc2c1 + [H]; 113.5
fluoro: CC(=O)Nc1ccc2ccc(F)nc2c1; CC(=O)Nc1[c]cc2ccc(F)nc2c1 + [H]; 113.5
ethyl: CCc1ccc2ccc(NC(C)=O)cc2n1; CCc1ccc2c[c]c(NC(C)=O)cc2n1 + [H]; 113.6

ethyl: CCc1ccc(SC)s1; CCc1[c]cc(SC)s1 + [H]; 115.0
benzyl: CSc1ccc(Cc2ccccc2)s1; CSc1c[c]c(Cc2ccccc2)s1 + [H]; 115.0
hydroxymethyl: CSc1ccc(CO)s1; CSc1c[c]c(CO)s1 + [H]; 115.1
H: 2-methylthiothiophene (CSc1cccs1); CSc1c[c]cs1 + [H]; 115.1
methylsulfinyl: CSc1ccc(S(C)=O)s1; CSc1c[c]c(S(C)=O)s1 + [H]; 115.8
hydroxy: CSc1ccc(O)s1; CSc1c[c]c(O)s1 + [H]; 116.1
methoxycarbonyl: COC(=O)c1ccc(SC)s1; COC(=O)c1[c]cc(SC)s1 + [H]; 116.6
fluoro: CSc1ccc(F)s1; CSc1c[c]c(F)s1 + [H]; 117.5

fluoro: C=CC(O)CC(=O)CF; C=C[CH]CC(=O)CF + [OH]; 81.7
phenoxy: C=CC(O)CC(=O)COc1ccccc1; C=C[CH]CC(=O)COc1ccccc1 + [OH]; 81.8
bromo: C=CC(O)CC(=O)CBr; C=C[CH]CC(=O)CBr + [OH]; 82.4
benzyl: C=CC(O)CC(=O)CCc1ccccc1; C=C[CH]CC(=O)CCc1ccccc1 + [OH]; 82.9
H: C=CC(O)CC(C)=O; C=C[CH]CC(C)=O + [OH]; 83.5
trimethylsilyl: C=CC(O)CC(=O)C[Si](C)(C)C; C=C[CH]CC(=O)C[Si](C)(C)C + [OH]; 83.7
2-hydroxyethyl: C=CC(O)CC(=O)CCCO; C=C[CH]CC(=O)CCCO + [OH]; 83.8